## Reaction enthalpies from bond strengths (computed, gas phase, 298.15 K, bond dissociation enthalpies in kJ/mol, from a machine-learned potential, ±2 kJ/mol)

C=CCOCOC + BrBr -> Br + C=CCOCOCBr; broken H-C in C=CCOCOC 406, Br-Br in BrBr 192; formed H-Br in Br 365, C-Br in C=CCOCOCBr 292; ΔH 598 - 657 = -59 kJ/mol